A relaxed molecule, computed positions (Å). Atoms in the order of the SMILES, hydrogens last

Positions:
C1 -1.617 0.031 1.476
C2 -2.006 0.437 0.059
C3 -3.330 -0.214 -0.329
C4 -0.923 0.086 -0.957
C5 -1.280 0.522 -2.378
O6 -0.038 0.683 -3.075
C7 0.978 0.850 -2.194
O8 2.106 1.031 -2.541
C9 0.435 0.769 -0.768
C10 1.416 0.123 0.171
C11 1.783 -1.212 0.009
C12 2.689 -1.816 0.870
C13 3.230 -1.061 1.895
F14 4.104 -1.639 2.732
C15 2.904 0.268 2.080
C16 1.994 0.853 1.206
H17 -2.425 0.261 2.169
H18 -1.426 -1.044 1.526
H19 -0.720 0.541 1.818
H20 -2.134 1.526 0.033
H21 -3.674 0.105 -1.313
H22 -4.107 0.038 0.392
H23 -3.227 -1.301 -0.341
H24 -0.773 -0.999 -0.951
H25 -1.869 -0.205 -2.928
H26 -1.803 1.481 -2.375
H27 0.270 1.806 -0.455
H28 1.369 -1.793 -0.806
H29 2.982 -2.849 0.752
H30 3.358 0.825 2.885
H31 1.732 1.895 1.335

Bonds of each atom but hydrogen, with their lengths:
C1: C2 1.524, H17 1.089, H18 1.093, H19 1.087
C2: C1 1.524, C3 1.526, C4 1.526, H20 1.097
C3: C2 1.526, H21 1.090, H22 1.090, H23 1.092
C4: C2 1.526, C5 1.529, C9 1.532, H24 1.095
C5: C4 1.529, O6 1.433, H25 1.085, H26 1.092
O6: C5 1.433, C7 1.355
C7: O6 1.355, O8 1.194, C9 1.528
O8: C7 1.194
C9: C4 1.532, C7 1.528, C10 1.504, H27 1.096
C10: C9 1.504, C11 1.394, C16 1.392
C11: C10 1.394, C12 1.388, H28 1.083
C12: C11 1.388, C13 1.383, H29 1.080
C13: C12 1.383, F14 1.341, C15 1.381
F14: C13 1.341
C15: C13 1.381, C16 1.391, H30 1.079
C16: C10 1.392, C15 1.391, H31 1.082

Double bond: C7=O8
Aromatic bonds: C10:C11, C10:C16, C11:C12, C12:C13, C13:C15, C15:C16

SMILES: CC(C)[C@H]1COC(=O)[C@@H]1c1ccc(F)cc1